## Reaction enthalpies from bond strengths, computed (gas phase, 298.15 K, bond dissociation enthalpies in kcal/mol, ±0.4 kcal/mol)

CP(C)CF + [H][H] (hydrogen) → CF (fluoromethane) + CPC: ΔH -4.2 kcal/mol
  broken: C-P in CP(C)CF 72.8, H-H in [H][H] (hydrogen) 104.1
  formed: C-H in CF (fluoromethane) 101.0, P-H in CPC 80.1

FCCF + Cl (hydrogen chloride) → FCC(F)Cl + [H][H] (hydrogen): ΔH 14.1 kcal/mol
  broken: C-H in FCCF 99.5, Cl-H in Cl (hydrogen chloride) 103.0
  formed: C-Cl in FCC(F)Cl 84.3, H-H in [H][H] (hydrogen) 104.1

FCOc1ccccc1 + ClCl (chlorine) → Cl (hydrogen chloride) + FCOc1cccc(Cl)c1: ΔH -29.1 kcal/mol
  broken: H-C in FCOc1ccccc1 112.7, Cl-Cl in ClCl (chlorine) 57.8
  formed: H-Cl in Cl (hydrogen chloride) 103.0, C-Cl in FCOc1cccc(Cl)c1 96.6

CC(C)CN + ClCl (chlorine) → Cl (hydrogen chloride) + CC(C)(Cl)CN: ΔH -34.7 kcal/mol
  broken: H-C in CC(C)CN 97.1, Cl-Cl in ClCl (chlorine) 57.8
  formed: H-Cl in Cl (hydrogen chloride) 103.0, C-Cl in CC(C)(Cl)CN 86.6

CN (methylamine) + Br (hydrogen bromide) → NCBr + [H][H] (hydrogen): ΔH 7.7 kcal/mol
  broken: C-H in CN (methylamine) 92.7, Br-H in Br (hydrogen bromide) 87.2
  formed: C-Br in NCBr 68.1, H-H in [H][H] (hydrogen) 104.1

CN(C)CN + Br (hydrogen bromide) → NCBr + CNC (dimethylamine): ΔH 0.5 kcal/mol
  broken: C-N in CN(C)CN 75.2, Br-H in Br (hydrogen bromide) 87.2
  formed: C-Br in NCBr 68.1, N-H in CNC (dimethylamine) 93.8